## Tautomeric equilibria, computed (isolated molecules, 298.15 K, ±1.7 kJ/mol)

tautomer A: tautomer B, ΔH (A to B) (kJ/mol), ΔG (A to B) (kJ/mol)
CC(=O)NC(=O)C1CC1: C=C(O)NC(=O)C1CC1, 83.7, 85.8
CC(=O)NC(=O)C1CC1: C=C(O)N=C(O)C1CC1, 127.8, 130.8
CC(=O)NC(=O)C1CC1: CC(=O)N=C(O)C1CC1, 32.7, 34.0
CC(=O)NC(=O)C1CC1: CC(O)=NC(O)=C1CC1, 172.6, 171.8